# Acidities, computed (gas phase, 298.15 K, machine-learned potential, ±0.6 kcal/mol)

## CC(=O)CC(=O)OCCc1ccccc1

ion formed: atom; deprotonation enthalpy (kcal/mol)
CC(=O)[CH-]C(=O)OCCc1ccccc1: C; 341.5
[CH2-]C(=O)CC(=O)OCCc1ccccc1: C; 354.8

## CC(=O)c1c[nH]c(CO)n1

CC(=O)c1c[n-]c(CO)n1: N; 330.6
CC(=O)c1c[nH]c(C[O-])n1: O; 352.6
[CH2-]C(=O)c1c[nH]c(CO)n1: C; 366.0